## Bonds broken and formed (computed, isolated molecules, 298.15 K, bond dissociation enthalpies in kcal/mol, machine-learned potential, ±0.6 kcal/mol)

CC(=O)C1CC(C(C)C)C(=O)O1 + hydrogen chloride, Cl → acetyl chloride, CC(=O)Cl + CC(C)C1CCOC1=O
Broken: C-C in CC(=O)C1CC(C(C)C)C(=O)O1 80.7, Cl-H in hydrogen chloride, Cl 103.0
Formed: C-Cl in acetyl chloride, CC(=O)Cl 84.2, C-H in CC(C)C1CCOC1=O 97.1
ΔH = 183.7 - 181.3 = 2.4 kcal/mol

CCOc1cnc(C(=O)OCN(C)C)c(C(C)F)c1 + hydrogen peroxide, OO → CN(C)COO + CCOc1cnc(C(=O)O)c(C(C)F)c1
Broken: O-C in CCOc1cnc(C(=O)OCN(C)C)c(C(C)F)c1 98.5, O-O in hydrogen peroxide, OO 50.1
Formed: O-O in CN(C)COO 44.6, C-O in CCOc1cnc(C(=O)O)c(C(C)F)c1 113.0
ΔH = 148.6 - 157.6 = -9.0 kcal/mol

COC1CCC(N(C)C)CC1 + chloromethane, CCl → trimethylamine, CN(C)C + COC1CCC(Cl)CC1
Broken: N-C in COC1CCC(N(C)C)CC1 77.6, C-Cl in chloromethane, CCl 83.6
Formed: N-C in trimethylamine, CN(C)C 78.8, C-Cl in COC1CCC(Cl)CC1 86.6
ΔH = 161.2 - 165.4 = -4.2 kcal/mol

O=S(=O)(NCO)c1cccc(S)c1 + chloromethane, CCl → methane, C + O=S(=O)(NC(O)Cl)c1cccc(S)c1
Broken: H-C in O=S(=O)(NCO)c1cccc(S)c1 95.0, C-Cl in chloromethane, CCl 83.6
Formed: H-C in methane, C 104.7, C-Cl in O=S(=O)(NC(O)Cl)c1cccc(S)c1 78.1
ΔH = 178.6 - 182.8 = -4.2 kcal/mol

BrC=CCC1CC1 + hydrogen chloride, Cl → chlorocyclopropane, ClC1CC1 + CC=CBr
Broken: C-C in BrC=CCC1CC1 83.0, Cl-H in hydrogen chloride, Cl 103.0
Formed: C-Cl in chlorocyclopropane, ClC1CC1 91.7, C-H in CC=CBr 86.6
ΔH = 186.0 - 178.3 = 7.7 kcal/mol